Conformers (computed, isolated molecules, atoms numbered as in the SMILES, hydrogens last, ±0.004 eV)

Nc1ccc2cncc(NC=O)c2c1

{"conformer": "1", "shape": "H15-N1-C2-C3 -26°; C8-C9-N10-C11 -47°; C9-N10-C11-O12 177°", "delta_e_ev": 0.000}
{"conformer": "2", "shape": "H15-N1-C2-C3 -27°; C8-C9-N10-C11 120°; C9-N10-C11-O12 8°", "delta_e_ev": 0.026}
{"conformer": "3", "shape": "H15-N1-C2-C3 -27°; C8-C9-N10-C11 0°; C9-N10-C11-O12 1°", "delta_e_ev": 0.040}

Nc1ccc2onnc2c1/C(C=O)=N/O

{"conformer": "1", "shape": "H16-N1-C2-C3 -154°; C9-C10-C11-C12 -34°; C10-C11-C12-O13 177°; C11-N14-O15-H21 2°; hydrogen bond N1-H···N14 2.06 Å; hydrogen bond O15-H···O13 1.68 Å", "delta_e_ev": 0.000}
{"conformer": "2", "shape": "H16-N1-C2-C3 -18°; C9-C10-C11-C12 -37°; C10-C11-C12-O13 -40°; C11-N14-O15-H21 177°; hydrogen bond N1-H···N14 2.13 Å", "delta_e_ev": 0.131}
{"conformer": "3", "shape": "H16-N1-C2-C3 -33°; C9-C10-C11-C12 30°; C10-C11-C12-O13 49°; C11-N14-O15-H21 -175°; hydrogen bond N1-H···N14 2.06 Å", "delta_e_ev": 0.135}
{"conformer": "4", "shape": "H16-N1-C2-C3 178°; C9-C10-C11-C12 -127°; C10-C11-C12-O13 -59°; C11-N14-O15-H21 176°; hydrogen bond N1-H···O13 1.97 Å", "delta_e_ev": 0.272}

Nc1cccc(C(=O)NC2(C(F)F)COC2)c1C(=O)c1cn[nH]n1

{"conformer": "1", "shape": "H25-N1-C2-C3 17°; C5-C6-C7-O8 -137°; C6-C7-N9-C10 179°; C7-N9-C10-C11 -72°; N9-C10-C11-F12 179°; hydrogen bond N1-H···O19 2.05 Å", "delta_e_ev": 0.000}
{"conformer": "2", "shape": "H25-N1-C2-C3 -156°; C5-C6-C7-O8 128°; C6-C7-N9-C10 -174°; C7-N9-C10-C11 171°; N9-C10-C11-F12 -61°; hydrogen bond N1-H···O19 2.04 Å", "delta_e_ev": 0.087}
{"conformer": "3", "shape": "H25-N1-C2-C3 154°; C5-C6-C7-O8 -132°; C6-C7-N9-C10 -178°; C7-N9-C10-C11 -88°; N9-C10-C11-F12 -55°; hydrogen bond N1-H···O19 2.06 Å", "delta_e_ev": 0.109}

Nc1cccc(C(=O)N[C@H]2CC[C@@H]3CCC[C@H]3C2)c1

{"conformer": "1", "shape": "H20-N1-C2-C3 -158°; C5-C6-C7-O8 155°; C6-C7-N9-C10 -177°; C7-N9-C10-C11 77°; N9 on C10 equatorial; C14 on C13 equatorial; C16 on C17 equatorial", "delta_e_ev": 0.000}
{"conformer": "2", "shape": "H20-N1-C2-C3 28°; C5-C6-C7-O8 -156°; C6-C7-N9-C10 175°; C7-N9-C10-C11 159°; N9 on C10 equatorial; C14 on C13 equatorial; C16 on C17 equatorial", "delta_e_ev": 0.002}
{"conformer": "3", "shape": "H20-N1-C2-C3 28°; C5-C6-C7-O8 -157°; C6-C7-N9-C10 179°; C7-N9-C10-C11 80°; N9 on C10 equatorial; C14 on C13 equatorial; C16 on C17 equatorial", "delta_e_ev": 0.005}
{"conformer": "4", "shape": "H20-N1-C2-C3 -156°; C5-C6-C7-O8 -25°; C6-C7-N9-C10 -174°; C7-N9-C10-C11 76°; N9 on C10 equatorial; C14 on C13 equatorial; C16 on C17 equatorial", "delta_e_ev": 0.038}
{"conformer": "5", "shape": "H20-N1-C2-C3 -28°; C5-C6-C7-O8 154°; C6-C7-N9-C10 -177°; C7-N9-C10-C11 -66°; N9 on C10 equatorial; C14 on C13 equatorial; C16 on C17 equatorial", "delta_e_ev": 0.078}

Nc1cccc(C(=O)Oc2nn[nH]n2)c1

{"conformer": "1", "shape": "H16-N1-C2-C3 -27°; C5-C6-C7-O8 178°; C6-C7-O9-C10 178°; C7-O9-C10-N11 -91°", "delta_e_ev": 0.000}
{"conformer": "2", "shape": "H16-N1-C2-C3 158°; C5-C6-C7-O8 0°; C6-C7-O9-C10 -180°; C7-O9-C10-N11 93°", "delta_e_ev": 0.010}

Nc1cccc(/C(Cl)=N/O)c1

{"conformer": "1", "shape": "H12-N1-C2-C3 -157°; C5-C6-C7-Cl8 -3°; C7-N9-O10-H17 180°", "delta_e_ev": 0.000}
{"conformer": "2", "shape": "H12-N1-C2-C3 -26°; C5-C6-C7-Cl8 178°; C7-N9-O10-H17 180°", "delta_e_ev": 0.003}
{"conformer": "3", "shape": "H12-N1-C2-C3 27°; C5-C6-C7-Cl8 4°; C7-N9-O10-H17 0°", "delta_e_ev": 0.043}

18
Nc1cccc(/C(Cl)=N/O)c1 conformer 1, 0.000 eV
N -0.17 -1.83 2.28
C -0.53 -1.00 1.22
C -1.87 -0.87 0.85
C -2.22 -0.10 -0.25
C -1.25 0.56 -1.00
C 0.09 0.43 -0.63
C 1.16 1.11 -1.39
Cl 0.72 2.02 -2.80
N 2.37 1.02 -1.01
O 3.26 1.70 -1.82
C 0.44 -0.35 0.47
H 0.71 -1.60 2.71
H -0.89 -1.94 2.98
H -2.64 -1.38 1.42
H -3.26 -0.00 -0.53
H -1.53 1.16 -1.85
H 4.10 1.53 -1.39
H 1.49 -0.44 0.74

18
Nc1cccc(/C(Cl)=N/O)c1 conformer 2, 0.003 eV
N 0.43 -2.81 -1.31
C -0.06 -1.56 -0.93
C -1.20 -1.02 -1.53
C -1.63 0.25 -1.18
C -0.95 1.00 -0.23
C 0.19 0.47 0.37
C 0.92 1.27 1.38
Cl 2.30 0.58 2.15
N 0.52 2.45 1.65
O 1.30 3.09 2.60
C 0.63 -0.81 0.03
H -0.27 -3.43 -1.70
H 0.98 -3.28 -0.61
H -1.73 -1.60 -2.27
H -2.51 0.66 -1.65
H -1.29 1.99 0.04
H 0.87 3.94 2.68
H 1.51 -1.22 0.49

18
Nc1cccc(/C(Cl)=N/O)c1 conformer 3, 0.043 eV
N 1.95 -1.73 -1.46
C 1.38 -0.82 -0.57
C 2.19 -0.12 0.34
C 1.62 0.82 1.18
C 0.26 1.09 1.14
C -0.54 0.40 0.24
C -1.99 0.64 0.16
Cl -2.67 1.91 1.15
N -2.74 -0.05 -0.62
O -4.07 0.22 -0.66
C 0.02 -0.55 -0.61
H 2.81 -2.15 -1.14
H 1.31 -2.42 -1.82
H 3.25 -0.32 0.37
H 2.25 1.35 1.88
H -0.16 1.83 1.80
H -4.25 0.96 -0.05
H -0.62 -1.08 -1.31